Bond strengths, calculated (gas phase, 298.15 K, ±0.6 kcal/mol)

CN(CC(F)(F)F)C(=O)Cc1ccccc1

bond,radicals formed,bond dissociation enthalpy (kcal/mol)
C-N,[CH3] (methyl radical) + O=C(Cc1ccccc1)[N]CC(F)(F)F,89.6
C-N,C[N]C(=O)Cc1ccccc1 + [CH2]C(F)(F)F,90.5
C-C,[CH2]N(C)C(=O)Cc1ccccc1 + F[C](F)F,91.4
C-F,CN(C[C](F)F)C(=O)Cc1ccccc1 + [F] (fluorine atom),127.3
C-N,C[N]CC(F)(F)F + O=[C]Cc1ccccc1,91.5
C-C,CN([C]=O)CC(F)(F)F + [CH2]c1ccccc1 (benzyl radical),74.9
C-C,[CH2]C(=O)N(C)CC(F)(F)F + [c]1ccccc1 (phenyl radical),99.9
C-H,[CH2]N(CC(F)(F)F)C(=O)Cc1ccccc1 + [H] (hydrogen atom),93.9
C-H,CN([CH]C(F)(F)F)C(=O)Cc1ccccc1 + [H] (hydrogen atom),95.0
C-H,CN(CC(F)(F)F)C(=O)[CH]c1ccccc1 + [H] (hydrogen atom),87.0
C-H,CN(CC(F)(F)F)C(=O)Cc1[c]cccc1 + [H] (hydrogen atom),112.6
C-H,CN(CC(F)(F)F)C(=O)Cc1c[c]ccc1 + [H] (hydrogen atom),112.7
C-H,CN(CC(F)(F)F)C(=O)Cc1cc[c]cc1 + [H] (hydrogen atom),113.0

CCc1ncc(C)cn1

bond,radicals formed,bond dissociation enthalpy (kcal/mol)
C-C,[CH3] (methyl radical) + [CH2]c1ncc(C)cn1,80.0
C-C,[CH2]C (ethyl radical) + Cc1cn[c]nc1,101.6
C-C,CCc1nc[c]cn1 + [CH3] (methyl radical),105.3
C-H,[CH2]Cc1ncc(C)cn1 + [H] (hydrogen atom),102.2
C-H,C[CH]c1ncc(C)cn1 + [H] (hydrogen atom),88.3
C-H,CCc1n[c]c(C)cn1 + [H] (hydrogen atom),105.5
C-H,[CH2]c1cnc(CC)nc1 + [H] (hydrogen atom),90.3